Computed bonds broken and formed (gas phase, 298.15 K, bond dissociation enthalpies in kJ/mol, machine-learned potential, ±2 kJ/mol)

CC#CC(O)C(=O)CCOC + O → CC#CC(O)C(=O)CO + COC; broken C-C in CC#CC(O)C(=O)CCOC 340.9, O-H in O 496.4; formed C-O in CC#CC(O)C(=O)CO 369.6, C-H in COC 402.0; ΔH 837.3 - 771.6 = 65.7 kJ/mol